Computed geometry (gas phase, Å, at the energy minimum)

19
C9H10
H -3.0924 -0.6356 -1.4954
C -0.2048 -0.2571 0.2565
C -2.5654 -1.7801 0.2436
H 0.9492 1.4775 -1.5514
C 2.8103 2.0704 -0.5326
C -1.1837 -0.0549 -0.7238
C 1.0509 0.5025 0.3018
H 3.3121 1.8505 0.4078
C -0.4413 -1.2282 1.2330
C -2.3481 -0.8087 -0.7308
H 2.6457 3.1473 -0.5888
H 0.3028 -1.3917 2.0021
C -1.6074 -1.9852 1.2281
H -1.0402 0.7024 -1.4817
H -3.4747 -2.3639 0.2367
C 1.5195 1.3263 -0.6416
H 1.6505 0.3525 1.1947
H -1.7660 -2.7332 1.9921
H 3.4832 1.8091 -1.3503
SMILES: C/C=C/c1ccccc1

19
C9H10
C 1.1599 -1.4172 -0.0397
H 1.3991 1.8667 -2.0405
C 1.3399 0.9514 -1.4681
H -2.6935 1.7718 0.6992
H -2.9919 -0.7491 1.5399
C -2.1187 -0.2515 1.1338
H -1.4140 -2.0902 0.4771
H -0.7358 1.2111 -1.0089
H 3.3935 0.4205 -1.8052
C 0.0319 -0.5955 -0.1368
C 2.3640 -1.0534 -0.6278
H -2.3607 1.4545 2.3896
C -2.0356 1.2233 1.3760
H 1.0884 -2.3457 0.5119
C 0.1365 0.5877 -0.8745
H 3.2254 -1.6992 -0.5322
H -1.0248 1.6006 1.2438
C 2.4596 0.1373 -1.3410
C -1.2230 -1.0231 0.5034
SMILES: C/C=C\c1ccccc1

32
C9H17N3O2S
C -0.6749 -2.1036 -0.5266
O -1.5501 -1.5299 1.6648
S 1.9330 -1.2146 -0.3990
H 0.7944 -2.5182 -2.0419
H 2.4173 1.3325 0.9074
C 0.6417 2.2744 0.5878
C -0.8718 -2.2394 0.9677
H -0.0477 0.3437 1.2298
H -0.6050 1.2166 -1.6129
H -2.2182 0.6187 2.4409
N 2.0233 1.9799 0.2351
C -0.2351 0.4550 -0.9116
H -2.1263 -0.5193 -0.6772
H 1.7846 2.1824 -1.8066
N -1.7044 1.4729 0.7526
H 1.2513 -0.0959 -2.3752
C -0.3203 1.0876 0.4810
C 1.2173 0.1820 -1.3168
N -2.0416 1.5669 2.1352
H -0.4661 -3.3641 2.3979
H -1.8934 2.3814 0.3473
H -1.2539 1.9124 2.6774
O -0.2487 -3.3314 1.4579
C -1.1518 -0.7637 -1.0962
H 1.0643 -3.4055 -0.5377
H -1.2838 -0.9180 -2.1705
H 0.2920 3.0620 -0.0901
H 3.1404 1.1668 -1.3238
C 2.1017 1.4103 -1.0996
H -1.3327 -2.8780 -0.9404
C 0.7468 -2.4534 -0.9536
H 0.6175 2.6896 1.5970
SMILES: NN[C@@H]1CNC[C@H]2SC[C@@H](C(=O)O)C[C@@H]12

26
C10H16
H -2.9071 0.2333 -3.3002
H 3.4041 -1.4209 1.9973
H -0.0969 -1.4079 -0.9885
H -2.7729 -0.5153 -0.3369
H 0.6511 -2.3837 1.5997
C 2.0810 0.3811 1.6304
H -0.5411 -0.4612 -3.1645
C 0.0377 0.4222 -0.0101
C -3.2027 -0.2961 -1.3047
H -0.6582 1.1582 -2.5465
H 1.6725 -1.8369 0.2533
H 2.6717 0.6173 0.7446
C -0.9336 0.1239 -2.3287
H -0.7911 2.1361 0.9577
H 0.7312 2.4455 0.1450
H -4.2776 -0.3401 -1.4012
C 2.3983 -1.0371 2.1489
C -0.2876 -0.3427 -1.0581
C 0.6820 -0.1480 1.2135
C 1.2760 -1.5722 1.2332
H 0.0044 -0.0286 2.0656
H 2.1313 1.2118 2.3313
C -0.2116 1.9009 0.0626
H 2.1321 -1.1388 3.2000
C -2.4357 0.0188 -2.3470
H -0.7572 2.2805 -0.7967
SMILES: C=CC/C=C(\C)C1CCC1

27
C11H14OS
H 1.4910 0.7690 -1.3557
C -0.9495 2.1767 0.6178
C -0.0543 -1.2296 -0.2146
C 1.0280 1.0134 -0.3975
H -0.3623 2.8685 1.2133
H 2.3571 -0.6227 2.7320
H -1.2124 3.6005 -1.7666
C -2.1627 1.8002 1.0212
C 2.8371 -0.9870 1.8328
H -2.5880 2.1685 1.9436
S 0.0337 3.1147 -1.7548
H 0.4585 -0.0221 1.4063
H 1.6993 1.6977 0.1254
H -0.9830 1.0182 -1.1648
C -0.3122 1.7033 -0.6462
O 0.2294 -1.5871 -1.5007
H -2.7569 1.1131 0.4330
C -0.7525 -2.4423 -1.9012
H -2.5221 -3.2614 -0.9495
H -1.6492 -1.7342 1.1652
H 2.7360 -1.2689 -0.2424
H 3.8180 -1.4275 1.9358
H -0.6687 -2.8163 -2.9042
C 0.8876 -0.2721 0.4340
C -1.6490 -2.6354 -0.9062
C 2.2398 -0.8955 0.6469
C -1.1927 -1.8414 0.1971
SMILES: C=C[C@@H](S)C[C@H](C=C)c1ccco1

16
C6H8ClF
H 1.9251 0.2666 -0.0663
C -0.2035 -0.0838 -0.1229
H 0.9053 -2.5300 -0.7317
C -3.0375 1.9561 0.2693
C 1.5908 -1.6933 -0.8619
H 0.1505 1.9366 0.5413
Cl 1.4840 -1.1660 1.7313
H -0.3256 0.1770 -1.1751
H -4.0281 2.2839 0.0751
H -0.8874 -0.9059 0.0930
F 1.4936 -1.2489 -2.1708
C -1.9116 1.5927 0.4981
C -0.5503 1.1243 0.7451
H -0.4412 0.8667 1.7985
H 2.6132 -2.0211 -0.6886
C 1.2228 -0.5549 0.0657
SMILES: C#CCC[C@@H](Cl)CF